Electron affinities of radicals (calculated, gas phase, 298.15 K, machine-learned potential, ±2 kJ/mol)

{"radical": "[CH2]C(=O)OC=CCC(N)=O", "anion": "[CH2-]C(=O)OC=CCC(N)=O", "electron_affinity_kj_per_mol": 251}
{"radical": "CC(=O)OC=C[CH]C(N)=O", "anion": "CC(=O)OC=C[CH-]C(N)=O", "electron_affinity_kj_per_mol": 169}
{"radical": "CC(=O)OC=CCC([NH])=O", "anion": "CC(=O)OC=CCC([NH-])=O", "electron_affinity_kj_per_mol": 294}